Calculated isomers (gas phase, 298.15 K)

C4H10O4SSi (±1.9 kJ/mol):

| isomer | enthalpy above the lowest of these (kJ/mol) |
| --- | --- |
| CS(=O)(=O)CC(=O)OC[SiH3] | 55 |
| CS(=O)(=O)[C@@H](C[SiH3])C(=O)O | 0 |

C14H19NO (±3 kJ/mol):

| isomer | enthalpy above the lowest of these (kJ/mol) |
| --- | --- |
| CO/C(Cc1ccccc1)=N/CC1CCC1 | 215 |
| COc1ccc(/C=C/C=N/C(C)(C)C)cc1 | 190 |
| CN(CC1CC1)C(=O)CCc1ccccc1 | 148 |
| Cc1ccc(CN(C=O)CC2CCC2)cc1 | 142 |
| O=C(Cc1ccccc1)[C@@H]1CCCNCC1 | 123 |
| CCc1ccc(NC(C)=O)c2c1CCCC2 | 0 |

C16H28OS2 (±1.2 kJ/mol):

| isomer | enthalpy above the lowest of these (kJ/mol) |
| --- | --- |
| S[C@@H]1CCC[C@@H]1CCC[C@@H]1CCCC[C@@H]2OCS[C@H]12 | 15 |
| S[C@@H]1CCC[C@@H]1CCC[C@H]1CCCC[C@@H]2OCS[C@@H]12 | 6 |
| S[C@@H]1CCC[C@@H]1CCC[C@@H]1CCCC[C@H]2OCS[C@@H]12 | 2 |
| S[C@@H]1CCC[C@@H]1CCC[C@@H]1CCCC[C@@H]2OCS[C@@H]12 | 0 |

C8H18F3N8O2P (±1.3 kJ/mol):

| isomer | enthalpy above the lowest of these (kJ/mol) |
| --- | --- |
| CN(C[C@@H](O)NO)C[P@]([C@H](N)CN)n1nnc(C(F)(F)F)n1 | 7 |
| CN(C[C@@H](O)NO)C[P@@]([C@H](N)CN)n1nnc(C(F)(F)F)n1 | 6 |
| CN(C[C@@H](O)NO)C[P@]([C@@H](N)CN)n1nnc(C(F)(F)F)n1 | 1 |
| CN(C[C@@H](O)NO)C[P@@]([C@@H](N)CN)n1nnc(C(F)(F)F)n1 | 0 |